Geometry and vibrations (calculated, gas phase, Å, at the energy minimum)

**C#CCC/N=C(/CC(=O)OC)OC, C9H13NO3**

Harmonic vibrations (cm^-1): 22, 39, 52, 68, 98, 106, 136, 151, 167, 192, 216, 238, 294, 334, 348, 357, 404, 450, 512, 594, 630, 639, 647, 668, 749, 792, 830, 919, 943, 969, 1036, 1051, 1075, 1087, 1136, 1179, 1180, 1186, 1212, 1223, 1236, 1250, 1300, 1320, 1327, 1385, 1391, 1457, 1480, 1482, 1486, 1497, 1508, 1513, 1519, 1524, 1734, 1794, 2174, 3044, 3049, 3060, 3068, 3077, 3096, 3118, 3130, 3149, 3152, 3164, 3184, 3465
Zero-point energy: 133.0 kcal/mol
Entropy at 298.15 K (vibrations below 60 cm^-1 counted as 60): 514.9 J/(mol K)
Rotational constants (GHz): 1.518, 0.351, 0.331

26
C#CCC/N=C(/CC(=O)OC)OC
C -0.8663 -0.1492 -4.0457
H 2.3020 -2.3033 -0.1271
H -0.7306 -0.7827 -2.0508
C -0.8572 -0.3646 -5.2320
H -0.8601 -0.5619 -6.2746
H 1.6464 0.6519 1.9545
H 1.2608 0.6207 -2.5397
C 0.7089 0.8702 1.4423
H 1.2121 -1.8194 1.1829
H -1.7792 0.6021 -2.3135
H 0.5121 1.9320 1.5556
H -1.7298 0.4491 5.0297
C -0.8372 0.1436 -2.6154
H 2.7958 -1.0095 0.9738
O -0.6321 0.6096 3.3473
C 1.9476 -1.4662 0.4643
H -2.6028 -0.0139 3.5416
C 0.3155 1.0863 -2.2568
H -1.3938 -1.1115 4.2278
O -0.9719 -0.8503 1.6760
C -1.6611 -0.0687 4.0806
N 0.2708 1.4119 -0.8389
C 0.7737 0.5769 -0.0302
H 0.2065 2.0123 -2.8168
C -0.3903 0.1000 2.1332
O 1.3601 -0.5653 -0.4683

**C#CCC/N=C(\CC(=O)OC)OC, C9H13NO3**

Harmonic vibrations (cm^-1): 16, 35, 39, 61, 94, 144, 147, 165, 175, 192, 221, 249, 290, 332, 352, 385, 410, 471, 563, 568, 604, 638, 651, 658, 750, 835, 857, 906, 925, 954, 1028, 1042, 1070, 1087, 1123, 1186, 1186, 1194, 1216, 1225, 1237, 1242, 1276, 1327, 1361, 1380, 1395, 1462, 1473, 1479, 1482, 1490, 1497, 1508, 1509, 1523, 1745, 1802, 2173, 3032, 3053, 3058, 3067, 3086, 3089, 3102, 3138, 3140, 3149, 3168, 3182, 3462
Zero-point energy: 133.1 kcal/mol
Entropy at 298.15 K (vibrations below 60 cm^-1 counted as 60): 510.0 J/(mol K)
Rotational constants (GHz): 0.941, 0.522, 0.417

26
C#CCC/N=C(\CC(=O)OC)OC
H -2.2111 1.5434 -2.4069
H -2.1787 2.4726 1.5049
H 0.3216 0.0267 -1.6419
C -0.4474 0.6343 0.6914
H -3.4501 -2.2783 -1.0939
H -0.2018 -1.2449 1.6575
H -0.5246 3.0869 1.6257
H -0.2793 -1.3565 -0.0905
H 3.8491 -1.8868 -0.1530
O -0.7357 1.0492 1.9411
C -2.3299 -0.4897 -1.9223
H 3.7183 -3.1738 1.0786
H -1.3811 2.5531 3.1035
H 3.9799 -1.4749 1.5644
H -1.3189 0.4706 -3.4817
C -2.9163 -1.4443 -1.4764
O 2.0791 -2.0130 0.9254
H 0.2518 1.7131 -2.1256
N -0.6479 1.3844 -0.3061
C 0.1096 -0.7615 0.7348
C -1.2380 2.3799 2.0424
O 2.3210 0.1543 0.3905
C -0.3088 0.9196 -1.6324
C 1.6165 -0.7815 0.6632
C -1.5812 0.6543 -2.4392
C 3.5040 -2.1374 0.8465

**Nc1c(S(=O)(=O)Nc2ncncn2)cc(CCO)c2c1CC2, C13H15N5O3S**

Harmonic vibrations (cm^-1): 16, 38, 54, 72, 81, 98, 118, 147, 166, 174, 197, 212, 219, 274, 280, 296, 304, 329, 343, 362, 372, 380, 442, 450, 461, 472, 496, 512, 562, 570, 586, 598, 604, 629, 673, 686, 702, 724, 742, 788, 812, 833, 861, 872, 898, 933, 948, 958, 994, 996, 1006, 1043, 1054, 1056, 1084, 1097, 1102, 1157, 1167, 1180, 1188, 1191, 1210, 1214, 1221, 1251, 1267, 1274, 1287, 1313, 1362, 1367, 1383, 1401, 1404, 1422, 1431, 1452, 1457, 1467, 1479, 1491, 1505, 1522, 1530, 1610, 1615, 1624, 1652, 1682, 3016, 3027, 3060, 3070, 3076, 3108, 3111, 3127, 3193, 3195, 3201, 3554, 3610, 3676, 3746
Zero-point energy: 180.6 kcal/mol
Entropy at 298.15 K (vibrations below 60 cm^-1 counted as 60): 596.1 J/(mol K)
Rotational constants (GHz): 0.338, 0.236, 0.185

37
Nc1c(S(=O)(=O)Nc2ncncn2)cc(CCO)c2c1CC2
N -0.7985 1.5593 -2.7848
C 3.3630 0.6155 -1.4093
S -2.2561 1.4756 -0.0631
O -2.5025 1.6001 1.3294
H 2.3999 0.1347 -3.3899
C -2.7468 -1.2147 -0.0230
H -1.1262 -2.8482 2.2205
N -1.8483 -1.4071 0.9434
C 2.0994 0.8241 -0.5954
C 1.6058 0.7904 0.7049
C -0.0311 1.3721 -1.6572
C -0.5455 1.3344 -0.3427
H 2.7972 1.8568 -3.2020
H 0.2535 -1.1092 1.8452
H -3.5399 0.0996 -1.3483
H 2.2748 -0.6817 3.7526
C -1.8383 -2.6497 1.4297
C 0.2468 1.0751 0.7856
C 1.3357 1.1126 -1.7097
H 2.9064 1.2770 2.3465
H -0.2660 1.0701 1.7373
N -3.5605 -2.1479 -0.5312
H 0.9205 0.3975 3.4523
H -4.0754 -4.1253 -0.3437
N -2.6063 -3.6587 1.0298
H 3.2285 -0.2657 1.5697
H 3.7586 -0.3986 -1.3929
H 4.1689 1.3198 -1.2116
C 2.4291 0.3989 1.9022
C 1.6107 -0.3061 2.9771
C -3.4369 -3.3389 0.0364
H -1.6398 2.0993 -2.6563
C 2.4933 0.9522 -2.6766
N -2.8741 0.0247 -0.5945
O 0.9079 -1.4299 2.4770
O -2.8305 2.3975 -0.9963
H -0.2770 1.7944 -3.6111

**C=CCC(=C)CO/C=C\CC#N, C10H13NO**

Harmonic vibrations (cm^-1): 24, 55, 62, 85, 93, 96, 160, 185, 205, 273, 352, 359, 373, 397, 429, 461, 572, 595, 628, 685, 744, 755, 877, 918, 924, 935, 938, 942, 945, 949, 975, 1007, 1025, 1042, 1091, 1133, 1145, 1228, 1240, 1273, 1308, 1314, 1323, 1328, 1347, 1391, 1436, 1455, 1458, 1470, 1479, 1504, 1686, 1701, 1726, 2295, 3024, 3030, 3056, 3071, 3107, 3118, 3137, 3140, 3149, 3160, 3214, 3229, 3234
Zero-point energy: 130.2 kcal/mol
Entropy at 298.15 K (vibrations below 60 cm^-1 counted as 60): 480.5 J/(mol K)
Rotational constants (GHz): 1.312, 0.653, 0.515

25
C=CCC(=C)CO/C=C\CC#N
H 0.1707 2.9658 1.1054
H 1.7960 -2.1196 0.9441
H 2.3454 1.5601 -1.0803
C -2.6643 -0.3231 0.6220
N -3.6422 1.3422 -1.1509
C 2.5397 -0.9916 -1.2209
C -0.6391 -1.7118 0.2303
H 1.8812 -0.6281 1.9003
H -3.4902 -0.7001 1.2271
H 2.9059 -0.4750 -2.0978
H 2.1074 1.6091 0.6630
O 0.0589 -1.0157 1.1629
C -3.2174 0.6090 -0.3641
H 2.6787 -2.0638 -1.1813
H -0.2061 1.1226 -1.3125
C -1.9160 -1.4458 -0.0375
H -2.4315 -2.0663 -0.7548
C 1.7394 1.1610 -0.2636
C -0.3188 2.4921 0.2637
C 0.3109 1.5813 -0.4757
H -1.3337 2.7880 0.0386
C 1.9471 -0.3317 -0.2239
H -1.9937 0.2328 1.2753
C 1.4771 -1.0751 0.9935
H -0.1056 -2.5165 -0.2628